Enthalpies of homolysis (calculated, isolated molecules, 298.15 K, ±0.6 kcal/mol)

CC(=O)CC(=O)Nc1cccc(C(F)(F)F)c1:

{"bond": "C-C", "radicals_formed": "acetyl radical (C[C]=O) + [CH2]C(=O)Nc1cccc(C(F)(F)F)c1", "enthalpy_of_homolysis_kcal_per_mol": 81.2}
{"bond": "C-C", "radicals_formed": "[CH2]C(C)=O + O=[C]Nc1cccc(C(F)(F)F)c1", "enthalpy_of_homolysis_kcal_per_mol": 83.8}
{"bond": "C-C", "radicals_formed": "methyl radical ([CH3]) + O=[C]CC(=O)Nc1cccc(C(F)(F)F)c1", "enthalpy_of_homolysis_kcal_per_mol": 87.1}
{"bond": "C-N", "radicals_formed": "CC(=O)C[C]=O + [NH]c1cccc(C(F)(F)F)c1", "enthalpy_of_homolysis_kcal_per_mol": 87.5}
{"bond": "C-H", "radicals_formed": "CC(=O)[CH]C(=O)Nc1cccc(C(F)(F)F)c1 + hydrogen atom ([H])", "enthalpy_of_homolysis_kcal_per_mol": 90.6}
{"bond": "C-H", "radicals_formed": "[CH2]C(=O)CC(=O)Nc1cccc(C(F)(F)F)c1 + hydrogen atom ([H])", "enthalpy_of_homolysis_kcal_per_mol": 96.4}
{"bond": "N-H", "radicals_formed": "CC(=O)CC(=O)[N]c1cccc(C(F)(F)F)c1 + hydrogen atom ([H])", "enthalpy_of_homolysis_kcal_per_mol": 100.4}
{"bond": "C-C", "radicals_formed": "CC(=O)CC(=O)Nc1c[c]ccc1 + F[C](F)F", "enthalpy_of_homolysis_kcal_per_mol": 110.5}
{"bond": "C-H", "radicals_formed": "CC(=O)CC(=O)Nc1c[c]cc(C(F)(F)F)c1 + hydrogen atom ([H])", "enthalpy_of_homolysis_kcal_per_mol": 113.2}
{"bond": "C-N", "radicals_formed": "CC(=O)CC([NH])=O + FC(F)(F)c1c[c]ccc1", "enthalpy_of_homolysis_kcal_per_mol": 113.4}
{"bond": "C-H", "radicals_formed": "CC(=O)CC(=O)Nc1[c]ccc(C(F)(F)F)c1 + hydrogen atom ([H])", "enthalpy_of_homolysis_kcal_per_mol": 113.9}
{"bond": "C-H", "radicals_formed": "CC(=O)CC(=O)Nc1cc[c]c(C(F)(F)F)c1 + hydrogen atom ([H])", "enthalpy_of_homolysis_kcal_per_mol": 114.8}
{"bond": "C-H", "radicals_formed": "CC(=O)CC(=O)Nc1[c]c(C(F)(F)F)ccc1 + hydrogen atom ([H])", "enthalpy_of_homolysis_kcal_per_mol": 115.0}
{"bond": "C-F", "radicals_formed": "CC(=O)CC(=O)Nc1cccc([C](F)F)c1 + fluorine atom ([F])", "enthalpy_of_homolysis_kcal_per_mol": 119.4}

CC(=O)CC(=O)Nc1cccc(CN)c1:

{"bond": "C-N", "radicals_formed": "[CH2]c1cccc(NC(=O)CC(C)=O)c1 + amino radical ([NH2])", "enthalpy_of_homolysis_kcal_per_mol": 73.3}
{"bond": "C-H", "radicals_formed": "CC(=O)CC(=O)Nc1cccc([CH]N)c1 + hydrogen atom ([H])", "enthalpy_of_homolysis_kcal_per_mol": 80.5}
{"bond": "C-C", "radicals_formed": "acetyl radical (C[C]=O) + [CH2]C(=O)Nc1cccc(CN)c1", "enthalpy_of_homolysis_kcal_per_mol": 80.6}
{"bond": "C-C", "radicals_formed": "[CH2]C(C)=O + NCc1cccc(N[C]=O)c1", "enthalpy_of_homolysis_kcal_per_mol": 82.5}
{"bond": "C-N", "radicals_formed": "CC(=O)C[C]=O + [NH]c1cccc(CN)c1", "enthalpy_of_homolysis_kcal_per_mol": 86.0}
{"bond": "C-C", "radicals_formed": "methyl radical ([CH3]) + NCc1cccc(NC(=O)C[C]=O)c1", "enthalpy_of_homolysis_kcal_per_mol": 86.4}
{"bond": "C-H", "radicals_formed": "CC(=O)[CH]C(=O)Nc1cccc(CN)c1 + hydrogen atom ([H])", "enthalpy_of_homolysis_kcal_per_mol": 90.1}
{"bond": "C-C", "radicals_formed": "CC(=O)CC(=O)Nc1c[c]ccc1 + [CH2]N", "enthalpy_of_homolysis_kcal_per_mol": 95.1}
{"bond": "C-H", "radicals_formed": "[CH2]C(=O)CC(=O)Nc1cccc(CN)c1 + hydrogen atom ([H])", "enthalpy_of_homolysis_kcal_per_mol": 96.2}
{"bond": "N-H", "radicals_formed": "CC(=O)CC(=O)[N]c1cccc(CN)c1 + hydrogen atom ([H])", "enthalpy_of_homolysis_kcal_per_mol": 98.8}
{"bond": "N-H", "radicals_formed": "CC(=O)CC(=O)Nc1cccc(C[NH])c1 + hydrogen atom ([H])", "enthalpy_of_homolysis_kcal_per_mol": 99.7}
{"bond": "C-H", "radicals_formed": "CC(=O)CC(=O)Nc1c[c]cc(CN)c1 + hydrogen atom ([H])", "enthalpy_of_homolysis_kcal_per_mol": 112.4}
{"bond": "C-N", "radicals_formed": "CC(=O)CC([NH])=O + NCc1c[c]ccc1", "enthalpy_of_homolysis_kcal_per_mol": 112.7}
{"bond": "C-H", "radicals_formed": "CC(=O)CC(=O)Nc1cc[c]c(CN)c1 + hydrogen atom ([H])", "enthalpy_of_homolysis_kcal_per_mol": 113.1}
{"bond": "C-H", "radicals_formed": "CC(=O)CC(=O)Nc1[c]c(CN)ccc1 + hydrogen atom ([H])", "enthalpy_of_homolysis_kcal_per_mol": 113.3}
{"bond": "C-H", "radicals_formed": "CC(=O)CC(=O)Nc1[c]ccc(CN)c1 + hydrogen atom ([H])", "enthalpy_of_homolysis_kcal_per_mol": 113.6}

CC(=O)CC(=O)Nc1cccc(Cl)c1:

{"bond": "C-C", "radicals_formed": "acetyl radical (C[C]=O) + [CH2]C(=O)Nc1cccc(Cl)c1", "enthalpy_of_homolysis_kcal_per_mol": 81.2}
{"bond": "C-C", "radicals_formed": "[CH2]C(C)=O + O=[C]Nc1cccc(Cl)c1", "enthalpy_of_homolysis_kcal_per_mol": 83.5}
{"bond": "C-C", "radicals_formed": "methyl radical ([CH3]) + O=[C]CC(=O)Nc1cccc(Cl)c1", "enthalpy_of_homolysis_kcal_per_mol": 86.9}
{"bond": "C-N", "radicals_formed": "CC(=O)C[C]=O + [NH]c1cccc(Cl)c1", "enthalpy_of_homolysis_kcal_per_mol": 86.9}
{"bond": "C-H", "radicals_formed": "CC(=O)[CH]C(=O)Nc1cccc(Cl)c1 + hydrogen atom ([H])", "enthalpy_of_homolysis_kcal_per_mol": 90.5}
{"bond": "C-H", "radicals_formed": "[CH2]C(=O)CC(=O)Nc1cccc(Cl)c1 + hydrogen atom ([H])", "enthalpy_of_homolysis_kcal_per_mol": 96.2}
{"bond": "C-Cl", "radicals_formed": "CC(=O)CC(=O)Nc1c[c]ccc1 + chlorine atom ([Cl])", "enthalpy_of_homolysis_kcal_per_mol": 96.7}
{"bond": "N-H", "radicals_formed": "CC(=O)CC(=O)[N]c1cccc(Cl)c1 + hydrogen atom ([H])", "enthalpy_of_homolysis_kcal_per_mol": 100.6}
{"bond": "C-H", "radicals_formed": "CC(=O)CC(=O)Nc1c[c]cc(Cl)c1 + hydrogen atom ([H])", "enthalpy_of_homolysis_kcal_per_mol": 112.7}
{"bond": "C-N", "radicals_formed": "CC(=O)CC([NH])=O + Clc1c[c]ccc1", "enthalpy_of_homolysis_kcal_per_mol": 112.8}
{"bond": "C-H", "radicals_formed": "CC(=O)CC(=O)Nc1[c]ccc(Cl)c1 + hydrogen atom ([H])", "enthalpy_of_homolysis_kcal_per_mol": 114.2}
{"bond": "C-H", "radicals_formed": "CC(=O)CC(=O)Nc1[c]c(Cl)ccc1 + hydrogen atom ([H])", "enthalpy_of_homolysis_kcal_per_mol": 114.7}
{"bond": "C-H", "radicals_formed": "CC(=O)CC(=O)Nc1cc[c]c(Cl)c1 + hydrogen atom ([H])", "enthalpy_of_homolysis_kcal_per_mol": 115.1}

CC(=O)CC(=O)Nc1cccc(N(C)C)c1:

{"bond": "C-N", "radicals_formed": "C[N]c1cccc(NC(=O)CC(C)=O)c1 + methyl radical ([CH3])", "enthalpy_of_homolysis_kcal_per_mol": 69.9}
{"bond": "C-C", "radicals_formed": "acetyl radical (C[C]=O) + [CH2]C(=O)Nc1cccc(N(C)C)c1", "enthalpy_of_homolysis_kcal_per_mol": 80.7}
{"bond": "C-C", "radicals_formed": "[CH2]C(C)=O + CN(C)c1cccc(N[C]=O)c1", "enthalpy_of_homolysis_kcal_per_mol": 82.6}
{"bond": "C-C", "radicals_formed": "methyl radical ([CH3]) + CN(C)c1cccc(NC(=O)C[C]=O)c1", "enthalpy_of_homolysis_kcal_per_mol": 86.3}
{"bond": "C-N", "radicals_formed": "CC(=O)C[C]=O + CN(C)c1cccc([NH])c1", "enthalpy_of_homolysis_kcal_per_mol": 86.8}
{"bond": "C-H", "radicals_formed": "[CH2]N(C)c1cccc(NC(=O)CC(C)=O)c1 + hydrogen atom ([H])", "enthalpy_of_homolysis_kcal_per_mol": 89.9}
{"bond": "C-H", "radicals_formed": "CC(=O)[CH]C(=O)Nc1cccc(N(C)C)c1 + hydrogen atom ([H])", "enthalpy_of_homolysis_kcal_per_mol": 90.1}
{"bond": "C-N", "radicals_formed": "CC(=O)CC(=O)Nc1c[c]ccc1 + C[N]C", "enthalpy_of_homolysis_kcal_per_mol": 95.0}
{"bond": "C-H", "radicals_formed": "[CH2]C(=O)CC(=O)Nc1cccc(N(C)C)c1 + hydrogen atom ([H])", "enthalpy_of_homolysis_kcal_per_mol": 96.0}
{"bond": "N-H", "radicals_formed": "CC(=O)CC(=O)[N]c1cccc(N(C)C)c1 + hydrogen atom ([H])", "enthalpy_of_homolysis_kcal_per_mol": 98.9}
{"bond": "C-H", "radicals_formed": "CC(=O)CC(=O)Nc1[c]c(N(C)C)ccc1 + hydrogen atom ([H])", "enthalpy_of_homolysis_kcal_per_mol": 111.3}
{"bond": "C-H", "radicals_formed": "CC(=O)CC(=O)Nc1cc[c]c(N(C)C)c1 + hydrogen atom ([H])", "enthalpy_of_homolysis_kcal_per_mol": 111.9}
{"bond": "C-H", "radicals_formed": "CC(=O)CC(=O)Nc1c[c]cc(N(C)C)c1 + hydrogen atom ([H])", "enthalpy_of_homolysis_kcal_per_mol": 112.3}
{"bond": "C-N", "radicals_formed": "CC(=O)CC([NH])=O + CN(C)c1c[c]ccc1", "enthalpy_of_homolysis_kcal_per_mol": 113.0}
{"bond": "C-H", "radicals_formed": "CC(=O)CC(=O)Nc1[c]ccc(N(C)C)c1 + hydrogen atom ([H])", "enthalpy_of_homolysis_kcal_per_mol": 114.6}

CC(=O)CC(=O)Nc1cccc(S(C)(=O)=O)c1:

{"bond": "C-S", "radicals_formed": "CC(=O)CC(=O)Nc1cccc([S](=O)=O)c1 + methyl radical ([CH3])", "enthalpy_of_homolysis_kcal_per_mol": 71.7}
{"bond": "C-C", "radicals_formed": "acetyl radical (C[C]=O) + [CH2]C(=O)Nc1cccc(S(C)(=O)=O)c1", "enthalpy_of_homolysis_kcal_per_mol": 81.7}
{"bond": "C-S", "radicals_formed": "CC(=O)CC(=O)Nc1c[c]ccc1 + C[S](=O)=O", "enthalpy_of_homolysis_kcal_per_mol": 83.1}
{"bond": "C-C", "radicals_formed": "[CH2]C(C)=O + CS(=O)(=O)c1cccc(N[C]=O)c1", "enthalpy_of_homolysis_kcal_per_mol": 83.9}
{"bond": "C-C", "radicals_formed": "methyl radical ([CH3]) + CS(=O)(=O)c1cccc(NC(=O)C[C]=O)c1", "enthalpy_of_homolysis_kcal_per_mol": 87.1}
{"bond": "C-N", "radicals_formed": "CC(=O)C[C]=O + CS(=O)(=O)c1cccc([NH])c1", "enthalpy_of_homolysis_kcal_per_mol": 87.8}
{"bond": "C-H", "radicals_formed": "CC(=O)[CH]C(=O)Nc1cccc(S(C)(=O)=O)c1 + hydrogen atom ([H])", "enthalpy_of_homolysis_kcal_per_mol": 90.6}
{"bond": "C-H", "radicals_formed": "[CH2]C(=O)CC(=O)Nc1cccc(S(C)(=O)=O)c1 + hydrogen atom ([H])", "enthalpy_of_homolysis_kcal_per_mol": 96.2}
{"bond": "N-H", "radicals_formed": "CC(=O)CC(=O)[N]c1cccc(S(C)(=O)=O)c1 + hydrogen atom ([H])", "enthalpy_of_homolysis_kcal_per_mol": 101.2}
{"bond": "C-H", "radicals_formed": "[CH2]S(=O)(=O)c1cccc(NC(=O)CC(C)=O)c1 + hydrogen atom ([H])", "enthalpy_of_homolysis_kcal_per_mol": 104.3}
{"bond": "C-H", "radicals_formed": "CC(=O)CC(=O)Nc1c[c]cc(S(C)(=O)=O)c1 + hydrogen atom ([H])", "enthalpy_of_homolysis_kcal_per_mol": 113.0}
{"bond": "C-H", "radicals_formed": "CC(=O)CC(=O)Nc1[c]ccc(S(C)(=O)=O)c1 + hydrogen atom ([H])", "enthalpy_of_homolysis_kcal_per_mol": 113.4}
{"bond": "C-N", "radicals_formed": "CC(=O)CC([NH])=O + CS(=O)(=O)c1c[c]ccc1", "enthalpy_of_homolysis_kcal_per_mol": 113.5}
{"bond": "C-H", "radicals_formed": "CC(=O)CC(=O)Nc1[c]c(S(C)(=O)=O)ccc1 + hydrogen atom ([H])", "enthalpy_of_homolysis_kcal_per_mol": 113.9}
{"bond": "C-H", "radicals_formed": "CC(=O)CC(=O)Nc1cc[c]c(S(C)(=O)=O)c1 + hydrogen atom ([H])", "enthalpy_of_homolysis_kcal_per_mol": 115.1}

CC(=O)CC(=O)Nc1cccc(S)c1:

{"bond": "S-H", "radicals_formed": "CC(=O)CC(=O)Nc1cccc([S])c1 + hydrogen atom ([H])", "enthalpy_of_homolysis_kcal_per_mol": 80.8}
{"bond": "C-C", "radicals_formed": "acetyl radical (C[C]=O) + [CH2]C(=O)Nc1cccc(S)c1", "enthalpy_of_homolysis_kcal_per_mol": 81.1}
{"bond": "C-C", "radicals_formed": "[CH2]C(C)=O + O=[C]Nc1cccc(S)c1", "enthalpy_of_homolysis_kcal_per_mol": 83.5}
{"bond": "C-C", "radicals_formed": "methyl radical ([CH3]) + O=[C]CC(=O)Nc1cccc(S)c1", "enthalpy_of_homolysis_kcal_per_mol": 86.8}
{"bond": "C-N", "radicals_formed": "CC(=O)C[C]=O + [NH]c1cccc(S)c1", "enthalpy_of_homolysis_kcal_per_mol": 87.0}
{"bond": "C-S", "radicals_formed": "CC(=O)CC(=O)Nc1c[c]ccc1 + sulfanyl radical ([SH])", "enthalpy_of_homolysis_kcal_per_mol": 88.0}
{"bond": "C-H", "radicals_formed": "CC(=O)[CH]C(=O)Nc1cccc(S)c1 + hydrogen atom ([H])", "enthalpy_of_homolysis_kcal_per_mol": 90.4}
{"bond": "C-H", "radicals_formed": "[CH2]C(=O)CC(=O)Nc1cccc(S)c1 + hydrogen atom ([H])", "enthalpy_of_homolysis_kcal_per_mol": 96.2}
{"bond": "N-H", "radicals_formed": "CC(=O)CC(=O)[N]c1cccc(S)c1 + hydrogen atom ([H])", "enthalpy_of_homolysis_kcal_per_mol": 100.3}
{"bond": "C-H", "radicals_formed": "CC(=O)CC(=O)Nc1c[c]cc(S)c1 + hydrogen atom ([H])", "enthalpy_of_homolysis_kcal_per_mol": 112.8}
{"bond": "C-H", "radicals_formed": "CC(=O)CC(=O)Nc1[c]c(S)ccc1 + hydrogen atom ([H])", "enthalpy_of_homolysis_kcal_per_mol": 113.1}
{"bond": "C-N", "radicals_formed": "CC(=O)CC([NH])=O + Sc1c[c]ccc1", "enthalpy_of_homolysis_kcal_per_mol": 113.1}
{"bond": "C-H", "radicals_formed": "CC(=O)CC(=O)Nc1cc[c]c(S)c1 + hydrogen atom ([H])", "enthalpy_of_homolysis_kcal_per_mol": 113.9}
{"bond": "C-H", "radicals_formed": "CC(=O)CC(=O)Nc1[c]ccc(S)c1 + hydrogen atom ([H])", "enthalpy_of_homolysis_kcal_per_mol": 114.2}

CC(=O)NCC(=O)Nc1cccc(Br)c1:

{"bond": "C-Br", "radicals_formed": "CC(=O)NCC(=O)Nc1c[c]ccc1 + bromine atom ([Br])", "enthalpy_of_homolysis_kcal_per_mol": 81.9}
{"bond": "C-C", "radicals_formed": "[CH2]NC(C)=O + O=[C]Nc1cccc(Br)c1", "enthalpy_of_homolysis_kcal_per_mol": 84.4}
{"bond": "C-H", "radicals_formed": "CC(=O)N[CH]C(=O)Nc1cccc(Br)c1 + hydrogen atom ([H])", "enthalpy_of_homolysis_kcal_per_mol": 85.7}
{"bond": "C-N", "radicals_formed": "CC(=O)NC[C]=O + [NH]c1cccc(Br)c1", "enthalpy_of_homolysis_kcal_per_mol": 88.2}
{"bond": "C-C", "radicals_formed": "methyl radical ([CH3]) + O=[C]NCC(=O)Nc1cccc(Br)c1", "enthalpy_of_homolysis_kcal_per_mol": 91.5}
{"bond": "C-N", "radicals_formed": "CC([NH])=O + [CH2]C(=O)Nc1cccc(Br)c1", "enthalpy_of_homolysis_kcal_per_mol": 94.7}
{"bond": "C-N", "radicals_formed": "acetyl radical (C[C]=O) + [NH]CC(=O)Nc1cccc(Br)c1", "enthalpy_of_homolysis_kcal_per_mol": 96.4}
{"bond": "C-H", "radicals_formed": "[CH2]C(=O)NCC(=O)Nc1cccc(Br)c1 + hydrogen atom ([H])", "enthalpy_of_homolysis_kcal_per_mol": 98.5}
{"bond": "N-H", "radicals_formed": "CC(=O)NCC(=O)[N]c1cccc(Br)c1 + hydrogen atom ([H])", "enthalpy_of_homolysis_kcal_per_mol": 101.6}
{"bond": "N-H", "radicals_formed": "CC(=O)[N]CC(=O)Nc1cccc(Br)c1 + hydrogen atom ([H])", "enthalpy_of_homolysis_kcal_per_mol": 108.9}
{"bond": "C-H", "radicals_formed": "CC(=O)NCC(=O)Nc1c[c]cc(Br)c1 + hydrogen atom ([H])", "enthalpy_of_homolysis_kcal_per_mol": 112.5}
{"bond": "C-N", "radicals_formed": "CC(=O)NCC([NH])=O + Brc1c[c]ccc1", "enthalpy_of_homolysis_kcal_per_mol": 113.0}
{"bond": "C-H", "radicals_formed": "CC(=O)NCC(=O)Nc1[c]ccc(Br)c1 + hydrogen atom ([H])", "enthalpy_of_homolysis_kcal_per_mol": 113.9}
{"bond": "C-H", "radicals_formed": "CC(=O)NCC(=O)Nc1[c]c(Br)ccc1 + hydrogen atom ([H])", "enthalpy_of_homolysis_kcal_per_mol": 114.4}
{"bond": "C-H", "radicals_formed": "CC(=O)NCC(=O)Nc1cc[c]c(Br)c1 + hydrogen atom ([H])", "enthalpy_of_homolysis_kcal_per_mol": 114.7}

CC(=O)NCC(=O)Nc1cccc(C(C)=O)c1:

{"bond": "C-C", "radicals_formed": "[CH2]NC(C)=O + CC(=O)c1cccc(N[C]=O)c1", "enthalpy_of_homolysis_kcal_per_mol": 84.2}
{"bond": "C-C", "radicals_formed": "CC(=O)NCC(=O)Nc1cccc([C]=O)c1 + methyl radical ([CH3])", "enthalpy_of_homolysis_kcal_per_mol": 85.3}
{"bond": "C-H", "radicals_formed": "CC(=O)N[CH]C(=O)Nc1cccc(C(C)=O)c1 + hydrogen atom ([H])", "enthalpy_of_homolysis_kcal_per_mol": 85.4}
{"bond": "C-N", "radicals_formed": "CC(=O)NC[C]=O + CC(=O)c1cccc([NH])c1", "enthalpy_of_homolysis_kcal_per_mol": 88.4}
{"bond": "C-C", "radicals_formed": "methyl radical ([CH3]) + CC(=O)c1cccc(NC(=O)CN[C]=O)c1", "enthalpy_of_homolysis_kcal_per_mol": 91.5}
{"bond": "C-N", "radicals_formed": "CC([NH])=O + [CH2]C(=O)Nc1cccc(C(C)=O)c1", "enthalpy_of_homolysis_kcal_per_mol": 94.5}
{"bond": "C-N", "radicals_formed": "acetyl radical (C[C]=O) + CC(=O)c1cccc(NC(=O)C[NH])c1", "enthalpy_of_homolysis_kcal_per_mol": 96.4}
{"bond": "C-H", "radicals_formed": "[CH2]C(=O)c1cccc(NC(=O)CNC(C)=O)c1 + hydrogen atom ([H])", "enthalpy_of_homolysis_kcal_per_mol": 96.5}
{"bond": "C-C", "radicals_formed": "CC(=O)NCC(=O)Nc1c[c]ccc1 + acetyl radical (C[C]=O)", "enthalpy_of_homolysis_kcal_per_mol": 98.2}
{"bond": "C-H", "radicals_formed": "[CH2]C(=O)NCC(=O)Nc1cccc(C(C)=O)c1 + hydrogen atom ([H])", "enthalpy_of_homolysis_kcal_per_mol": 98.9}
{"bond": "N-H", "radicals_formed": "CC(=O)NCC(=O)[N]c1cccc(C(C)=O)c1 + hydrogen atom ([H])", "enthalpy_of_homolysis_kcal_per_mol": 101.3}
{"bond": "N-H", "radicals_formed": "CC(=O)[N]CC(=O)Nc1cccc(C(C)=O)c1 + hydrogen atom ([H])", "enthalpy_of_homolysis_kcal_per_mol": 109.1}
{"bond": "C-H", "radicals_formed": "CC(=O)NCC(=O)Nc1[c]c(C(C)=O)ccc1 + hydrogen atom ([H])", "enthalpy_of_homolysis_kcal_per_mol": 112.1}
{"bond": "C-H", "radicals_formed": "CC(=O)NCC(=O)Nc1c[c]cc(C(C)=O)c1 + hydrogen atom ([H])", "enthalpy_of_homolysis_kcal_per_mol": 112.7}
{"bond": "C-H", "radicals_formed": "CC(=O)NCC(=O)Nc1cc[c]c(C(C)=O)c1 + hydrogen atom ([H])", "enthalpy_of_homolysis_kcal_per_mol": 112.9}
{"bond": "C-N", "radicals_formed": "CC(=O)NCC([NH])=O + CC(=O)c1c[c]ccc1", "enthalpy_of_homolysis_kcal_per_mol": 113.5}
{"bond": "C-H", "radicals_formed": "CC(=O)NCC(=O)Nc1[c]ccc(C(C)=O)c1 + hydrogen atom ([H])", "enthalpy_of_homolysis_kcal_per_mol": 113.8}